# Binding of pairs of molecules, calculated (gas phase, best geometry found, against the relaxed molecules far apart, ±0.004 eV)

{"pair": "CC(C)[C@@H](C)F with OC=O", "energy_gained_on_contact_ev": 0.128}
{"pair": "c1ccsc1 with COC", "energy_gained_on_contact_ev": 0.132}
{"pair": "O=C=CC[SiH3] with C=O", "energy_gained_on_contact_ev": 0.184}
{"pair": "N/C=C/CS with O", "energy_gained_on_contact_ev": 0.222}
{"pair": "COCC(N)=O with C1CCOC1", "energy_gained_on_contact_ev": 0.298}
{"pair": "CC(=O)[O-] with O=C=O", "energy_gained_on_contact_ev": 0.476}